## Computed enthalpies of isomers (gas phase, 298.15 K, ±0.03 eV)

### C6H12O4S2

isomer	relative enthalpy (eV)
CS(=O)(=O)CC(=S)OCCCO	0.124
COCCC(=O)SCS(C)(=O)=O	0.000

### C14H18N2O

isomer	relative enthalpy (eV)
C(=N/CCO[C@H]1CC[C@@H]2C[C@@H]21)/c1cccnc1	3.206
COc1ccc(C[C@](N)(C#N)C2CCC2)cc1	2.455
C(=C/[C@H]1CN[C@@H]2OCCC[C@H]12)/c1ccccn1	2.173
C=C[C@H](N/C=C\Cc1ccccc1)NC(C)=O	1.837
O=C(Cc1ccncn1)[C@]12CCCC[C@H]1CC2	1.798
CC(C)(C)CC(=N)OCc1ccc(C#N)cc1	1.335
O=C(Cc1ccccc1)N1CC[C@H]2CCN[C@H]21	0.782
O=C(Nc1cccc2c1CCN2)C1CCCC1	0.668
CC(=O)N[C@H](CCC#N)CCc1ccccc1	0.667
CC(=O)N[C@H]1CCCc2c1ccc1c2CCN1	0.276
CC(=O)c1nc2cccc(CC(C)(C)C)c2[nH]1	0.202
CC(=O)Nc1cccc2cc(C(C)(C)C)[nH]c12	0.000